# Computed conformers (isolated molecules, atoms numbered as in the SMILES, hydrogens last, from a machine-learned potential, ±0.1 kcal/mol)

## CP(C)[C@@]1(C)NC[C@@H]2[C@H](N1)[C@@H](F)[C@@H](NN)[C@@H]2NOC(C)(C)C

conformer	shape	energy above the lowest (kcal/mol)
1	C1-P2-C4-C5 -54°; C11-C13-N14-N15 -76°; C13-N14-N15-H41 152°; C13-C16-N17-O18 -68°; C16-N17-O18-C19 142°; P2 on C4 equatorial; C5 on C4 axial; C16 on C8 axial; C11 on C9 equatorial; hydrogen bond N6-H···O18 2.10 Å	0.00
2	C1-P2-C4-C5 55°; C11-C13-N14-N15 -82°; C13-N14-N15-H41 82°; C13-C16-N17-O18 -69°; C16-N17-O18-C19 149°; hydrogen bond N10-H···O18 2.19 Å	0.50
3	C1-P2-C4-C5 41°; C11-C13-N14-N15 -176°; C13-N14-N15-H41 91°; C13-C16-N17-O18 -180°; C16-N17-O18-C19 -122°	1.18
4	C1-P2-C4-C5 -164°; C11-C13-N14-N15 -80°; C13-N14-N15-H41 88°; C13-C16-N17-O18 72°; C16-N17-O18-C19 -144°; hydrogen bond N14-H···O18 2.17 Å	2.04
5	C1-P2-C4-C5 63°; C11-C13-N14-N15 -149°; C13-N14-N15-H41 -81°; C13-C16-N17-O18 168°; C16-N17-O18-C19 -121°; P2 on C4 equatorial; C5 on C4 axial; C16 on C8 axial; C11 on C9 equatorial	2.19

## CP(C)[C@@]1(C)NC[C@H]2[C@@H](NOC(C)(C)C)[C@H](NN)[C@H](F)[C@@H]2N1

conformer	shape	energy above the lowest (kcal/mol)
1	C1-P2-C4-C5 51°; C8-C9-N10-O11 44°; C9-N10-O11-C12 150°; N10-O11-C12-C13 60°; C9-C16-N17-N18 174°	0.00
2	C1-P2-C4-C5 166°; C8-C9-N10-O11 -86°; C9-N10-O11-C12 170°; N10-O11-C12-C13 58°; C9-C16-N17-N18 180°	0.65
3	C1-P2-C4-C5 -78°; C8-C9-N10-O11 45°; C9-N10-O11-C12 148°; N10-O11-C12-C13 59°; C9-C16-N17-N18 -54°	0.66
4	C1-P2-C4-C5 67°; C8-C9-N10-O11 167°; C9-N10-O11-C12 122°; N10-O11-C12-C13 64°; C9-C16-N17-N18 -180°	1.08
5	C1-P2-C4-C5 167°; C8-C9-N10-O11 49°; C9-N10-O11-C12 152°; N10-O11-C12-C13 60°; C9-C16-N17-N18 77°	2.44